Calculated electron affinities of radicals (isolated molecules, 298.15 K, ±2 kJ/mol)

| radical | anion | electron affinity (kJ/mol) |
| --- | --- | --- |
| [NH]Cc1ccc2ccc(-c3ccccc3)nc2c1 | [NH-]Cc1ccc2ccc(-c3ccccc3)nc2c1 | 128.7 |
| [NH]Cc1ccc2ccc(-c3ccccc3)cc2n1 | [NH-]Cc1ccc2ccc(-c3ccccc3)cc2n1 | 129.9 |
| [NH]Cc1ccc2ccc(C(N)=O)nc2c1 | [NH-]Cc1ccc2ccc(C(N)=O)nc2c1 | 145.3 |
| [NH]Cc1ccc2ccc(C(=O)O)cc2n1 | [NH-]Cc1ccc2ccc(C(=O)O)cc2n1 | 147.2 |
| [NH]Cc1ccc2ccc(C=O)cc2n1 | [NH-]Cc1ccc2ccc(C=O)cc2n1 | 153.1 |
| NC(=O)c1ccc2ccc([O])cc2n1 | NC(=O)c1ccc2ccc([O-])cc2n1 | 281.8 |
| NC(=O)c1ccc2ccc([S])nc2c1 | NC(=O)c1ccc2ccc([S-])nc2c1 | 293.8 |
| [NH]C(=O)c1ccc2ccc(O)cc2n1 | [NH-]C(=O)c1ccc2ccc(O)cc2n1 | 294.0 |
| [NH]C(=O)c1ccc2ccc(CN)cc2n1 | [NH-]C(=O)c1ccc2ccc(CN)cc2n1 | 294.6 |
| [NH]C(=O)c1ccc2ccc(O)nc2c1 | [NH-]C(=O)c1ccc2ccc(O)nc2c1 | 308.9 |
| NC(=O)c1ccc2ccc([O])nc2c1 | NC(=O)c1ccc2ccc([O-])nc2c1 | 310.8 |
| [NH]C(=O)c1ccc2ccc(S)nc2c1 | [NH-]C(=O)c1ccc2ccc(S)nc2c1 | 314.5 |
| NCc1ccc2ccc(C([O])=O)cc2n1 | NCc1ccc2ccc(C(=O)[O-])cc2n1 | 364.3 |